**Conformers (calculated, isolated molecules, atoms numbered as in the SMILES, hydrogens last, ±0.004 eV)**

CN(C)CNC(=O)CS(C)(=O)=O

conformer	shape	relative energy (eV)
1	C1-N2-C4-N5 64°; N2-C4-N5-C6 -95°; C4-N5-C6-O7 -8°; N5-C6-C8-S9 -87°; C6-C8-S9-C10 -63°	0.000
2	C1-N2-C4-N5 -74°; N2-C4-N5-C6 -80°; C4-N5-C6-O7 -17°; N5-C6-C8-S9 -63°; C6-C8-S9-C10 -48°; hydrogen bond N5-H···O11 2.17 Å	0.005
3	C1-N2-C4-N5 -63°; N2-C4-N5-C6 -99°; C4-N5-C6-O7 0°; N5-C6-C8-S9 52°; C6-C8-S9-C10 56°; hydrogen bond N5-H···O11 2.09 Å	0.008
4	C1-N2-C4-N5 -63°; N2-C4-N5-C6 -94°; C4-N5-C6-O7 -9°; N5-C6-C8-S9 -50°; C6-C8-S9-C10 -175°; hydrogen bond N5-H···O11 2.10 Å	0.041
5	C1-N2-C4-N5 70°; N2-C4-N5-C6 -108°; C4-N5-C6-O7 -2°; N5-C6-C8-S9 52°; C6-C8-S9-C10 55°; hydrogen bond N5-H···O12 2.14 Å	0.058

CN(C)CNC(=O)Cc1ccc(N)cc1

conformer	shape	relative energy (eV)
1	C1-N2-C4-N5 -63°; N2-C4-N5-C6 -97°; C4-N5-C6-O7 -4°; N5-C6-C8-C9 -14°; C6-C8-C9-C10 -83°	0.000
2	C1-N2-C4-N5 63°; N2-C4-N5-C6 -97°; C4-N5-C6-O7 -5°; N5-C6-C8-C9 -18°; C6-C8-C9-C10 -81°	0.000
3	C1-N2-C4-N5 -62°; N2-C4-N5-C6 98°; C4-N5-C6-O7 5°; N5-C6-C8-C9 19°; C6-C8-C9-C10 80°	0.006
4	C1-N2-C4-N5 -169°; N2-C4-N5-C6 -110°; C4-N5-C6-O7 -8°; N5-C6-C8-C9 -25°; C6-C8-C9-C10 -78°	0.050
5	C1-N2-C4-N5 -169°; N2-C4-N5-C6 -105°; C4-N5-C6-O7 -12°; N5-C6-C8-C9 -76°; C6-C8-C9-C10 -69°	0.067

CNC(=O)CC#N

conformer	shape	relative energy (eV)
1	C1-N2-C3-O4 1°; N2-C3-C5-C6 1°	0.000
2	C1-N2-C3-O4 -177°; N2-C3-C5-C6 -62°	0.192
3	C1-N2-C3-O4 -173°; N2-C3-C5-C6 -177°	0.269

CNC(=O)CC(C)=O

conformer	shape	relative energy (eV)
1	C1-N2-C3-O4 4°; N2-C3-C5-C6 32°; C3-C5-C6-C7 151°; hydrogen bond N2-H···O8 1.96 Å	0.000
2	C1-N2-C3-O4 5°; N2-C3-C5-C6 38°; C3-C5-C6-C7 143°; hydrogen bond N2-H···O8 1.99 Å	0.000
3	C1-N2-C3-O4 -179°; N2-C3-C5-C6 87°; C3-C5-C6-C7 77°	0.142

CNC(=O)CC(C)C

conformer	shape	relative energy (eV)
1	C1-N2-C3-O4 0°; N2-C3-C5-C6 -129°; C3-C5-C6-C7 63°	0.000
2	C1-N2-C3-O4 0°; N2-C3-C5-C6 -133°; C3-C5-C6-C7 -174°	0.000
3	C1-N2-C3-O4 -2°; N2-C3-C5-C6 74°; C3-C5-C6-C7 58°	0.046
4	C1-N2-C3-O4 -3°; N2-C3-C5-C6 -109°; C3-C5-C6-C7 -68°	0.054
5	C1-N2-C3-O4 -3°; N2-C3-C5-C6 180°; C3-C5-C6-C7 63°	0.091

CNC(=O)CC(F)F

conformer	shape	relative energy (eV)
1	C1-N2-C3-O4 -2°; N2-C3-C5-C6 -124°; C3-C5-C6-F7 70°	0.000
2	C1-N2-C3-O4 2°; N2-C3-C5-C6 126°; C3-C5-C6-F7 173°	0.001
3	C1-N2-C3-O4 -4°; N2-C3-C5-C6 -46°; C3-C5-C6-F7 -52°	0.049
4	C1-N2-C3-O4 -174°; N2-C3-C5-C6 -109°; C3-C5-C6-F7 68°	0.128
5	C1-N2-C3-O4 177°; N2-C3-C5-C6 165°; C3-C5-C6-F7 169°	0.137